## Electron affinities of radicals, calculated (isolated molecules, 298.15 K, ±0.02 eV)

{"radical": "C=C(C)C(C)([NH])O", "anion": "C=C(C)C(C)([NH-])O", "electron_affinity_ev": 1.601}
{"radical": "CC(=O)CC=C[CH]C#N", "anion": "CC(=O)CC=C[CH-]C#N", "electron_affinity_ev": 1.902}
{"radical": "CC1[CH]C(=O)N(F)CC1", "anion": "CC1[CH-]C(=O)N(F)CC1", "electron_affinity_ev": 1.920}
{"radical": "CC(=O)CC1O[C]1C#N", "anion": "CC(=O)CC1O[C-]1C#N", "electron_affinity_ev": 2.187}
{"radical": "C=C(C)C(C)(N)[O]", "anion": "C=C(C)C(C)(N)[O-]", "electron_affinity_ev": 2.222}
{"radical": "CC(=O)[CH]C=CCC#N", "anion": "CC(=O)[CH-]C=CCC#N", "electron_affinity_ev": 2.285}
{"radical": "[O]CC1CN(F)CCO1", "anion": "[O-]CC1CN(F)CCO1", "electron_affinity_ev": 2.292}
{"radical": "[CH2]C(=O)CC=CCC#N", "anion": "[CH2-]C(=O)CC=CCC#N", "electron_affinity_ev": 2.353}
{"radical": "[CH2]C(=O)CC1OC1C#N", "anion": "[CH2-]C(=O)CC1OC1C#N", "electron_affinity_ev": 2.366}
{"radical": "CC(=O)[CH]C1OC1C#N", "anion": "CC(=O)[CH-]C1OC1C#N", "electron_affinity_ev": 2.599}
{"radical": "[CH2]S(=O)(=O)CC(S)Cl", "anion": "[CH2-]S(=O)(=O)CC(S)Cl", "electron_affinity_ev": 2.805}
{"radical": "CS(=O)(=O)CC([S])Cl", "anion": "CS(=O)(=O)CC([S-])Cl", "electron_affinity_ev": 3.310}